Bond dissociation enthalpies (computed, isolated molecules, 298.15 K, ±2 kJ/mol)

**Cc1c(O)cccc1N(C)C**

{"bond": "C-H", "radicals_formed": "Cc1c(O)[c]ccc1N(C)C + hydrogen atom, [H]", "bond_dissociation_enthalpy_kj_per_mol": 475.0}
{"bond": "C-H", "radicals_formed": "Cc1c(N(C)C)[c]ccc1O + hydrogen atom, [H]", "bond_dissociation_enthalpy_kj_per_mol": 471.4}
{"bond": "C-H", "radicals_formed": "Cc1c(O)c[c]cc1N(C)C + hydrogen atom, [H]", "bond_dissociation_enthalpy_kj_per_mol": 470.4}
{"bond": "C-O", "radicals_formed": "Cc1[c]cccc1N(C)C + hydroxyl radical, [OH]", "bond_dissociation_enthalpy_kj_per_mol": 464.9}
{"bond": "C-C", "radicals_formed": "methyl radical, [CH3] + CN(C)c1[c]c(O)ccc1", "bond_dissociation_enthalpy_kj_per_mol": 424.5}
{"bond": "C-N", "radicals_formed": "Cc1[c]cccc1O + C[N]C", "bond_dissociation_enthalpy_kj_per_mol": 388.0}
{"bond": "C-H", "radicals_formed": "[CH2]N(C)c1cccc(O)c1C + hydrogen atom, [H]", "bond_dissociation_enthalpy_kj_per_mol": 383.7}
{"bond": "C-H", "radicals_formed": "[CH2]c1c(O)cccc1N(C)C + hydrogen atom, [H]", "bond_dissociation_enthalpy_kj_per_mol": 372.0}
{"bond": "O-H", "radicals_formed": "Cc1c([O])cccc1N(C)C + hydrogen atom, [H]", "bond_dissociation_enthalpy_kj_per_mol": 359.7}
{"bond": "C-N", "radicals_formed": "C[N]c1cccc(O)c1C + methyl radical, [CH3]", "bond_dissociation_enthalpy_kj_per_mol": 283.2}

**Cc1c(S)cccc1[N+](=O)[O-]**

{"bond": "C-H", "radicals_formed": "Cc1c([N+](=O)[O-])[c]ccc1S + hydrogen atom, [H]", "bond_dissociation_enthalpy_kj_per_mol": 484.6}
{"bond": "C-H", "radicals_formed": "Cc1c(S)c[c]cc1[N+](=O)[O-] + hydrogen atom, [H]", "bond_dissociation_enthalpy_kj_per_mol": 475.6}
{"bond": "C-H", "radicals_formed": "Cc1c(S)[c]ccc1[N+](=O)[O-] + hydrogen atom, [H]", "bond_dissociation_enthalpy_kj_per_mol": 472.2}
{"bond": "C-C", "radicals_formed": "methyl radical, [CH3] + O=[N+]([O-])c1[c]c(S)ccc1", "bond_dissociation_enthalpy_kj_per_mol": 434.3}
{"bond": "C-H", "radicals_formed": "[CH2]c1c(S)cccc1[N+](=O)[O-] + hydrogen atom, [H]", "bond_dissociation_enthalpy_kj_per_mol": 380.1}
{"bond": "C-S", "radicals_formed": "Cc1[c]cccc1[N+](=O)[O-] + sulfanyl radical, [SH]", "bond_dissociation_enthalpy_kj_per_mol": 364.0}
{"bond": "S-H", "radicals_formed": "Cc1c([S])cccc1[N+](=O)[O-] + hydrogen atom, [H]", "bond_dissociation_enthalpy_kj_per_mol": 342.1}
{"bond": "C-N", "radicals_formed": "Cc1[c]cccc1S + O=[N+][O-]", "bond_dissociation_enthalpy_kj_per_mol": 291.4}

**Cc1cccc(C)c1Cc1ccccc1**

{"bond": "C-H", "radicals_formed": "Cc1cccc(C)c1Cc1cc[c]cc1 + hydrogen atom, [H]", "bond_dissociation_enthalpy_kj_per_mol": 472.3}
{"bond": "C-H", "radicals_formed": "Cc1[c]ccc(C)c1Cc1ccccc1 + hydrogen atom, [H]", "bond_dissociation_enthalpy_kj_per_mol": 471.1}
{"bond": "C-H", "radicals_formed": "Cc1c[c]cc(C)c1Cc1ccccc1 + hydrogen atom, [H]", "bond_dissociation_enthalpy_kj_per_mol": 471.0}
{"bond": "C-H", "radicals_formed": "Cc1cccc(C)c1Cc1c[c]ccc1 + hydrogen atom, [H]", "bond_dissociation_enthalpy_kj_per_mol": 470.0}
{"bond": "C-H", "radicals_formed": "Cc1cccc(C)c1Cc1[c]cccc1 + hydrogen atom, [H]", "bond_dissociation_enthalpy_kj_per_mol": 470.0}
{"bond": "C-C", "radicals_formed": "methyl radical, [CH3] + Cc1ccc[c]c1Cc1ccccc1", "bond_dissociation_enthalpy_kj_per_mol": 427.8}
{"bond": "C-C", "radicals_formed": "Cc1[c]c(C)ccc1 + benzyl radical, [CH2]c1ccccc1", "bond_dissociation_enthalpy_kj_per_mol": 377.6}
{"bond": "C-H", "radicals_formed": "[CH2]c1cccc(C)c1Cc1ccccc1 + hydrogen atom, [H]", "bond_dissociation_enthalpy_kj_per_mol": 377.4}
{"bond": "C-C", "radicals_formed": "[CH2]c1c(C)cccc1C + phenyl radical, [c]1ccccc1", "bond_dissociation_enthalpy_kj_per_mol": 377.2}
{"bond": "C-H", "radicals_formed": "Cc1cccc(C)c1[CH]c1ccccc1 + hydrogen atom, [H]", "bond_dissociation_enthalpy_kj_per_mol": 359.4}

**Cc1cccc(C=O)c1C**

{"bond": "C-H", "radicals_formed": "Cc1cc[c]c(C=O)c1C + hydrogen atom, [H]", "bond_dissociation_enthalpy_kj_per_mol": 473.9}
{"bond": "C-H", "radicals_formed": "Cc1c[c]cc(C=O)c1C + hydrogen atom, [H]", "bond_dissociation_enthalpy_kj_per_mol": 473.4}
{"bond": "C-H", "radicals_formed": "Cc1[c]ccc(C=O)c1C + hydrogen atom, [H]", "bond_dissociation_enthalpy_kj_per_mol": 469.6}
{"bond": "C-C", "radicals_formed": "methyl radical, [CH3] + Cc1[c]cccc1C=O", "bond_dissociation_enthalpy_kj_per_mol": 427.1}
{"bond": "C-C", "radicals_formed": "Cc1[c]c(C=O)ccc1 + methyl radical, [CH3]", "bond_dissociation_enthalpy_kj_per_mol": 425.5}
{"bond": "C-C", "radicals_formed": "Cc1[c]cccc1C + formyl radical, [CH]=O", "bond_dissociation_enthalpy_kj_per_mol": 404.6}
{"bond": "C-H", "radicals_formed": "[CH2]c1cccc(C=O)c1C + hydrogen atom, [H]", "bond_dissociation_enthalpy_kj_per_mol": 380.3}
{"bond": "C-H", "radicals_formed": "Cc1cccc([C]=O)c1C + hydrogen atom, [H]", "bond_dissociation_enthalpy_kj_per_mol": 372.0}
{"bond": "C-H", "radicals_formed": "[CH2]c1c(C)cccc1C=O + hydrogen atom, [H]", "bond_dissociation_enthalpy_kj_per_mol": 368.9}

**Cc1cccc(C=O)c1Cc1ccccc1**

{"bond": "C-H", "radicals_formed": "Cc1cc[c]c(C=O)c1Cc1ccccc1 + hydrogen atom, [H]", "bond_dissociation_enthalpy_kj_per_mol": 473.5}
{"bond": "C-H", "radicals_formed": "Cc1c[c]cc(C=O)c1Cc1ccccc1 + hydrogen atom, [H]", "bond_dissociation_enthalpy_kj_per_mol": 472.8}
{"bond": "C-H", "radicals_formed": "Cc1cccc(C=O)c1Cc1cc[c]cc1 + hydrogen atom, [H]", "bond_dissociation_enthalpy_kj_per_mol": 472.2}
{"bond": "C-H", "radicals_formed": "Cc1cccc(C=O)c1Cc1c[c]ccc1 + hydrogen atom, [H]", "bond_dissociation_enthalpy_kj_per_mol": 470.3}
{"bond": "C-H", "radicals_formed": "Cc1cccc(C=O)c1Cc1[c]cccc1 + hydrogen atom, [H]", "bond_dissociation_enthalpy_kj_per_mol": 470.2}
{"bond": "C-H", "radicals_formed": "Cc1[c]ccc(C=O)c1Cc1ccccc1 + hydrogen atom, [H]", "bond_dissociation_enthalpy_kj_per_mol": 469.9}
{"bond": "C-C", "radicals_formed": "methyl radical, [CH3] + O=Cc1ccc[c]c1Cc1ccccc1", "bond_dissociation_enthalpy_kj_per_mol": 429.2}
{"bond": "C-C", "radicals_formed": "Cc1ccc[c]c1Cc1ccccc1 + formyl radical, [CH]=O", "bond_dissociation_enthalpy_kj_per_mol": 404.2}
{"bond": "C-H", "radicals_formed": "[CH2]c1cccc(C=O)c1Cc1ccccc1 + hydrogen atom, [H]", "bond_dissociation_enthalpy_kj_per_mol": 379.4}
{"bond": "C-C", "radicals_formed": "Cc1[c]c(C=O)ccc1 + benzyl radical, [CH2]c1ccccc1", "bond_dissociation_enthalpy_kj_per_mol": 373.8}
{"bond": "C-C", "radicals_formed": "[CH2]c1c(C)cccc1C=O + phenyl radical, [c]1ccccc1", "bond_dissociation_enthalpy_kj_per_mol": 373.6}
{"bond": "C-H", "radicals_formed": "Cc1cccc([C]=O)c1Cc1ccccc1 + hydrogen atom, [H]", "bond_dissociation_enthalpy_kj_per_mol": 371.7}
{"bond": "C-H", "radicals_formed": "Cc1cccc(C=O)c1[CH]c1ccccc1 + hydrogen atom, [H]", "bond_dissociation_enthalpy_kj_per_mol": 359.8}

**Cc1cccc(C=O)c1F**

{"bond": "C-F", "radicals_formed": "Cc1[c]c(C=O)ccc1 + fluorine atom, [F]", "bond_dissociation_enthalpy_kj_per_mol": 525.9}
{"bond": "C-H", "radicals_formed": "Cc1cc[c]c(C=O)c1F + hydrogen atom, [H]", "bond_dissociation_enthalpy_kj_per_mol": 482.7}
{"bond": "C-H", "radicals_formed": "Cc1c[c]cc(C=O)c1F + hydrogen atom, [H]", "bond_dissociation_enthalpy_kj_per_mol": 475.0}
{"bond": "C-H", "radicals_formed": "Cc1[c]ccc(C=O)c1F + hydrogen atom, [H]", "bond_dissociation_enthalpy_kj_per_mol": 472.5}
{"bond": "C-C", "radicals_formed": "methyl radical, [CH3] + O=Cc1ccc[c]c1F", "bond_dissociation_enthalpy_kj_per_mol": 446.1}
{"bond": "C-C", "radicals_formed": "Cc1ccc[c]c1F + formyl radical, [CH]=O", "bond_dissociation_enthalpy_kj_per_mol": 416.9}
{"bond": "C-H", "radicals_formed": "Cc1cccc([C]=O)c1F + hydrogen atom, [H]", "bond_dissociation_enthalpy_kj_per_mol": 382.9}
{"bond": "C-H", "radicals_formed": "[CH2]c1cccc(C=O)c1F + hydrogen atom, [H]", "bond_dissociation_enthalpy_kj_per_mol": 378.2}

**Cc1cccc(N(C)C)c1CN**

{"bond": "C-H", "radicals_formed": "Cc1[c]ccc(N(C)C)c1CN + hydrogen atom, [H]", "bond_dissociation_enthalpy_kj_per_mol": 471.1}
{"bond": "C-H", "radicals_formed": "Cc1c[c]cc(N(C)C)c1CN + hydrogen atom, [H]", "bond_dissociation_enthalpy_kj_per_mol": 468.6}
{"bond": "C-H", "radicals_formed": "Cc1cc[c]c(N(C)C)c1CN + hydrogen atom, [H]", "bond_dissociation_enthalpy_kj_per_mol": 468.5}
{"bond": "C-C", "radicals_formed": "methyl radical, [CH3] + CN(C)c1ccc[c]c1CN", "bond_dissociation_enthalpy_kj_per_mol": 423.0}
{"bond": "N-H", "radicals_formed": "Cc1cccc(N(C)C)c1C[NH] + hydrogen atom, [H]", "bond_dissociation_enthalpy_kj_per_mol": 417.5}
{"bond": "C-H", "radicals_formed": "[CH2]N(C)c1cccc(C)c1CN + hydrogen atom, [H]", "bond_dissociation_enthalpy_kj_per_mol": 383.6}
{"bond": "C-N", "radicals_formed": "Cc1ccc[c]c1CN + C[N]C", "bond_dissociation_enthalpy_kj_per_mol": 382.9}
{"bond": "C-C", "radicals_formed": "Cc1[c]c(N(C)C)ccc1 + [CH2]N", "bond_dissociation_enthalpy_kj_per_mol": 381.2}
{"bond": "C-H", "radicals_formed": "[CH2]c1cccc(N(C)C)c1CN + hydrogen atom, [H]", "bond_dissociation_enthalpy_kj_per_mol": 375.7}
{"bond": "C-H", "radicals_formed": "Cc1cccc(N(C)C)c1[CH]N + hydrogen atom, [H]", "bond_dissociation_enthalpy_kj_per_mol": 345.9}
{"bond": "C-N", "radicals_formed": "[CH2]c1c(C)cccc1N(C)C + amino radical, [NH2]", "bond_dissociation_enthalpy_kj_per_mol": 298.0}
{"bond": "C-N", "radicals_formed": "C[N]c1cccc(C)c1CN + methyl radical, [CH3]", "bond_dissociation_enthalpy_kj_per_mol": 278.6}

**Cc1cccc(N)c1F**

{"bond": "C-F", "radicals_formed": "Cc1[c]c(N)ccc1 + fluorine atom, [F]", "bond_dissociation_enthalpy_kj_per_mol": 531.7}
{"bond": "C-H", "radicals_formed": "Cc1[c]ccc(N)c1F + hydrogen atom, [H]", "bond_dissociation_enthalpy_kj_per_mol": 476.0}
{"bond": "C-H", "radicals_formed": "Cc1cc[c]c(N)c1F + hydrogen atom, [H]", "bond_dissociation_enthalpy_kj_per_mol": 475.7}
{"bond": "C-H", "radicals_formed": "Cc1c[c]cc(N)c1F + hydrogen atom, [H]", "bond_dissociation_enthalpy_kj_per_mol": 473.1}
{"bond": "C-N", "radicals_formed": "Cc1ccc[c]c1F + amino radical, [NH2]", "bond_dissociation_enthalpy_kj_per_mol": 443.3}
{"bond": "C-C", "radicals_formed": "methyl radical, [CH3] + Nc1ccc[c]c1F", "bond_dissociation_enthalpy_kj_per_mol": 442.8}
{"bond": "N-H", "radicals_formed": "Cc1cccc([NH])c1F + hydrogen atom, [H]", "bond_dissociation_enthalpy_kj_per_mol": 379.2}
{"bond": "C-H", "radicals_formed": "[CH2]c1cccc(N)c1F + hydrogen atom, [H]", "bond_dissociation_enthalpy_kj_per_mol": 377.3}